Geometry, calculated (isolated molecules, Å, at the energy minimum):

**CC(=O)c1nc(C(C)C)cs1, C8H11NOS**

Rotational constants (GHz): 1.622, 0.639, 0.509

22
CC(=O)c1nc(C(C)C)cs1
H 1.320 3.238 0.163
O -1.739 -3.341 -1.655
N -0.191 -0.482 -0.258
H 1.877 1.916 2.240
H 1.877 0.411 1.313
C -1.094 -1.371 -0.579
H 1.311 1.760 -0.806
S -2.675 -1.068 0.031
H 0.887 -1.908 -2.475
C 0.575 -2.770 -1.887
H -2.714 0.997 1.345
C 0.698 2.415 -0.188
C -2.075 0.350 0.767
H -0.501 2.301 1.587
H 1.251 -2.830 -1.035
C 0.130 1.635 0.995
H 0.625 -3.677 -2.479
H 0.854 0.565 2.743
C -0.832 -2.575 -1.405
C -0.738 0.510 0.513
C 1.252 1.099 1.881
H -0.097 2.825 -0.810

**COC(=O)COC(=N)Cc1ccc(N)cc1, C11H14N2O3**

Rotational constants (GHz): 1.390, 0.200, 0.190

30
COC(=O)COC(=N)Cc1ccc(N)cc1
O 4.253 0.157 -1.889
C 2.384 1.551 -1.783
H 4.714 -1.370 -3.219
H 2.693 2.226 -2.579
H 4.473 -1.875 -1.538
C 2.927 0.170 -2.081
H -1.432 1.922 -1.123
H -2.980 -2.622 1.494
C 4.879 -1.097 -2.179
H -3.747 -2.239 3.746
N 1.102 0.526 0.245
H -3.208 1.281 3.237
C -2.896 0.628 2.432
H -1.282 0.319 -1.803
H -2.029 2.214 1.292
C -2.768 -1.561 1.454
H 2.785 1.892 -0.832
O 0.974 1.557 -1.785
H -3.823 -0.727 4.430
C -2.235 1.152 1.330
H 0.499 0.117 0.952
C -3.173 -0.738 2.507
H 5.934 -0.949 -1.983
O 2.285 -0.767 -2.469
N -3.900 -1.259 3.579
C -2.106 -1.026 0.357
H -1.798 -1.681 -0.447
C 0.400 0.955 -0.716
C -1.095 0.907 -0.903
C -1.833 0.338 0.272